**Calculated electron affinities of radicals (gas phase, 298.15 K, from a machine-learned potential, ±0.02 eV)**

radical	anion	electron affinity (eV)
CCCOC(=O)[CH]N(C)C	CCCOC(=O)[CH-]N(C)C	1.130
[CH2]C(=O)c1c(COC)nc(OC(F)(F)F)n1C	[CH2-]C(=O)c1c(COC)nc(OC(F)(F)F)n1C	2.395
[CH2]S(=O)(=O)OCO	[CH2-]S(=O)(=O)OCO	2.687